## Geometry and vibrations (calculated, gas phase, Å, at the energy minimum)

### NC(=O)[C@@H]1N[C@@H]1C(F)F, C4H6F2N2O

Harmonic vibrations (cm^-1): 49, 70, 143, 188, 272, 279, 359, 395, 422, 508, 572, 597, 654, 767, 820, 883, 943, 1026, 1081, 1096, 1106, 1125, 1155, 1204, 1242, 1303, 1328, 1355, 1402, 1458, 1501, 1633, 1760, 3144, 3166, 3174, 3449, 3607, 3744
Zero-point energy: 3.036 eV
Entropy at 298.15 K (vibrations below 60 cm^-1 counted as 60): 387.8 J/(mol K)
Rotational constants (GHz): 2.712, 1.132, 1.002

15
C4H6F2N2O
H 1.2385 1.6247 -2.4157
H 1.2275 -0.9332 1.2096
N 0.8607 1.6885 -1.4881
F -1.5046 -2.5124 0.8129
H -1.5365 -0.0557 1.6635
C 0.2581 0.7224 0.6324
O 1.5928 -0.3931 -0.9878
H 0.0812 1.7252 0.9968
C 0.9620 0.6046 -0.6850
C -0.7080 -0.3385 1.0270
H 0.2325 2.4375 -1.2697
C -1.0418 -1.4566 0.0935
N 0.6033 -0.2611 1.6554
H -0.2087 -1.7896 -0.5191
F -2.0571 -1.0627 -0.7257

### NC(=O)[C@@H]1N[C@H]1C(F)F, C4H6F2N2O

Harmonic vibrations (cm^-1): 53, 87, 108, 164, 252, 274, 313, 416, 440, 501, 572, 597, 640, 766, 856, 925, 960, 1016, 1047, 1096, 1110, 1134, 1158, 1187, 1249, 1293, 1308, 1357, 1382, 1438, 1525, 1633, 1768, 3108, 3164, 3177, 3478, 3608, 3746
Zero-point energy: 3.032 eV
Entropy at 298.15 K (vibrations below 60 cm^-1 counted as 60): 391.4 J/(mol K)
Rotational constants (GHz): 3.424, 0.885, 0.781

15
C4H6F2N2O
H 1.1327 1.2077 0.0768
C -0.5192 -0.2422 0.1855
O -1.4219 1.8141 -0.5638
H -0.6553 1.2556 1.5162
F 2.4805 -1.1352 -0.2893
N -0.2643 0.3160 1.5115
H 1.5568 -1.5373 1.4367
H -1.6893 -0.9973 -1.9728
N -1.8882 -0.0331 -1.7883
H -0.6856 -1.3110 0.1541
C -1.3109 0.6170 -0.7515
C 0.8208 0.2825 0.5439
F 2.8892 -0.0653 1.5680
H -2.3568 0.5120 -2.4885
C 1.9115 -0.6835 0.8613

### SCCCOc1ccccc1, C9H12OS

Harmonic vibrations (cm^-1): 26, 42, 75, 133, 210, 233, 243, 280, 340, 419, 424, 485, 516, 607, 622, 687, 702, 725, 765, 818, 832, 891, 900, 918, 978, 996, 997, 1016, 1046, 1070, 1095, 1105, 1122, 1171, 1194, 1217, 1245, 1280, 1308, 1330, 1335, 1359, 1394, 1426, 1471, 1477, 1492, 1522, 1538, 1637, 1654, 2705, 3021, 3041, 3069, 3079, 3095, 3140, 3185, 3191, 3204, 3212, 3223
Zero-point energy: 5.178 eV
Entropy at 298.15 K (vibrations below 60 cm^-1 counted as 60): 433.7 J/(mol K)
Rotational constants (GHz): 2.180, 0.417, 0.412

23
C9H12OS
C -2.3886 1.3419 -1.7422
H -1.4161 0.6069 1.5166
H -1.6632 -0.8830 -2.1746
C 3.1280 -1.5412 1.0989
H 4.2085 -0.3008 -0.2863
H -2.1273 2.4407 0.0701
C -2.3895 1.4216 -0.2218
C 3.2464 -0.5232 0.1532
C -1.4270 0.4597 0.4338
H 3.9942 -2.1129 1.3974
H 2.2119 1.0045 -0.9606
S -2.8337 -0.2834 -2.4170
H 1.7789 -2.5957 2.3862
C 1.8861 -1.8098 1.6520
H -3.3896 1.2124 0.1605
O -0.1378 0.7147 -0.1048
C 0.7594 -1.0771 1.2775
C 0.8903 -0.0632 0.3331
H -3.1329 2.0239 -2.1497
C 2.1379 0.2122 -0.2295
H -0.1962 -1.3051 1.7226
H -1.7186 -0.5733 0.2277
H -1.4211 1.6300 -2.1432